Distorted molecules: calculated positions (Å) and forces (eV/Å, ±0.009); atoms in the order of the SMILES, hydrogens last

## C=C(CO/C=C/C#N)Oc1ccccc1

Energy above the relaxed shape: 3.27 eV

Positions:
C1 -1.32 -1.40 0.34
C2 -0.11 -1.16 0.84
C3 0.25 -1.38 2.28
O4 1.04 -0.33 2.83
C5 0.48 0.86 2.99
C6 -0.79 1.22 2.73
C7 -1.20 2.56 2.98
N8 -1.66 3.97 3.23
O9 0.98 -0.75 0.13
C10 0.75 -0.35 -1.18
C11 1.06 -1.22 -2.21
C12 0.87 -0.80 -3.52
C13 0.39 0.47 -3.79
C14 0.09 1.34 -2.74
C15 0.27 0.93 -1.42
H16 -2.11 -1.70 1.02
H17 -1.55 -1.30 -0.70
H18 0.88 -2.26 2.37
H19 -0.65 -1.53 2.87
H20 1.18 1.58 3.40
H21 -1.52 0.55 2.30
H22 1.43 -2.21 -1.98
H23 1.11 -1.47 -4.34
H24 0.24 0.79 -4.81
H25 -0.28 2.33 -2.94
H26 0.05 1.58 -0.59

Forces:
C1 -0.02 0.00 0.02
C2 0.02 0.01 0.01
C3 -0.05 -0.08 -0.02
O4 -0.06 0.12 0.01
C5 0.47 -0.12 0.11
C6 -0.47 0.64 0.03
C7 -3.63 11.21 2.01
N8 3.80 -11.74 -2.10
O9 0.00 0.01 -0.02
C10 0.01 0.00 0.00
C11 -0.01 0.02 0.01
C12 0.00 -0.02 -0.02
C13 -0.01 0.02 -0.03
C14 0.00 -0.01 -0.01
C15 0.00 -0.01 -0.01
H16 0.00 0.00 0.00
H17 0.00 0.00 -0.01
H18 0.00 0.01 0.01
H19 0.02 0.00 0.00
H20 -0.02 -0.01 -0.01
H21 -0.07 -0.04 -0.03
H22 0.00 -0.01 0.00
H23 0.00 0.01 0.01
H24 0.01 -0.01 0.03
H25 0.01 0.00 0.00
H26 -0.01 0.01 0.02

## CC(=O)N/C=C/C=N/C(=O)O

Energy above the relaxed shape: 1.79 eV

Positions:
C1 -0.90 -1.67 3.45
C2 -1.27 -1.53 2.07
O3 -2.29 -1.78 1.47
N4 -0.25 -0.78 1.50
C5 -0.35 -0.27 0.23
C6 0.62 0.45 -0.37
C7 0.42 0.93 -1.71
N8 1.31 1.63 -2.31
C9 0.94 2.02 -3.63
O10 -0.08 1.77 -4.21
O11 1.92 2.73 -4.20
H12 0.04 -1.95 3.76
H13 -1.39 -2.98 3.61
H14 -1.56 -1.32 4.16
H15 0.58 -0.61 2.04
H16 -1.28 -0.51 -0.26
H17 1.55 0.69 0.12
H18 -0.52 0.70 -2.21
H19 2.63 2.80 -3.55

Forces:
C1 -3.90 -7.12 1.08
C2 0.61 2.20 -1.48
O3 0.10 -0.40 0.53
N4 0.22 0.21 -1.37
C5 0.14 -0.11 -0.02
C6 0.02 0.05 -0.07
C7 -0.02 0.02 0.02
N8 0.01 0.01 -0.01
C9 -0.03 -0.03 0.01
O10 0.02 0.01 0.01
O11 0.04 0.01 0.01
H12 2.55 0.42 0.40
H13 1.25 3.24 -0.30
H14 -0.92 1.45 1.26
H15 -0.06 0.04 -0.04
H16 -0.01 0.01 -0.01
H17 0.00 -0.01 0.00
H18 0.00 0.00 0.00
H19 -0.03 0.00 -0.02

## C#CC[C@@](O)(CCOC)OC

Energy above the relaxed shape: 4.07 eV

Positions:
C1 1.69 -2.91 1.92
C2 1.78 -1.62 1.70
C3 1.65 -0.25 1.44
C4 0.47 0.22 0.56
O5 0.44 1.67 0.71
C6 0.86 -0.34 -0.83
C7 -0.27 0.01 -1.77
O8 -0.54 1.37 -1.92
C9 -1.69 1.70 -2.81
O10 -0.85 -0.49 0.83
C11 -1.27 -0.30 2.08
H12 1.88 -3.87 2.03
H13 2.53 0.18 1.12
H14 1.34 0.14 2.34
H15 0.18 1.71 -0.18
H16 1.80 0.17 -1.32
H17 1.03 -1.46 -0.83
H18 -0.06 -0.33 -2.82
H19 -1.29 -0.56 -1.43
H20 -1.44 1.33 -3.71
H21 -1.84 2.75 -2.77
H22 -2.44 1.37 -2.37
H23 -2.23 -0.42 2.26
H24 -0.59 -0.73 2.90
H25 -1.15 0.71 2.44

Forces:
C1 0.12 11.22 -1.79
C2 -0.53 -9.96 0.99
C3 -2.75 0.63 0.20
C4 1.00 -2.45 0.53
O5 0.25 -3.49 0.94
C6 0.23 1.90 -1.99
C7 -3.32 -2.64 -2.09
O8 -0.20 1.74 0.37
C9 7.24 2.67 1.33
O10 2.87 1.13 -2.35
C11 4.51 1.87 3.86
H12 0.59 -3.74 0.54
H13 1.62 1.03 -0.72
H14 0.09 1.42 2.50
H15 -1.20 2.46 -2.63
H16 -1.50 -0.88 1.56
H17 -0.36 1.37 0.35
H18 0.06 -0.39 0.79
H19 2.40 1.23 -0.73
H20 0.30 -1.18 -3.35
H21 0.62 1.16 -0.36
H22 -6.99 -3.82 3.35
H23 -4.13 -1.63 0.23
H24 -0.99 -0.80 -0.98
H25 0.07 1.18 -0.54